Distorted molecules: computed positions (Å), relaxed positions (Å), forces (kJ/mol/Å, ±0.9) and work on the way back, half of force times distance (kJ/mol); atoms in the order of the SMILES, hydrogens last

## CSCC(=O)/C=C/C(C)(C)C

atom,x (Å),y (Å),z (Å),x0 (Å),y0 (Å),z0 (Å),Fx (kJ/mol/Å),Fy (kJ/mol/Å),Fz (kJ/mol/Å),work (kJ/mol)
C1,4.347,0.003,-0.054,4.251,-0.119,-0.170,-235.2,-64.5,-642.5,52.5
S2,3.280,-1.459,-0.932,3.296,-1.420,-0.971,200.6,150.9,-124.1,7.0
C3,2.520,-2.108,0.465,2.389,-2.040,0.465,-446.0,-36.9,45.7,28.0
C4,1.568,-0.954,0.913,1.473,-0.954,0.978,-264.6,195.7,367.2,24.5
O5,1.646,-0.315,2.070,1.755,-0.336,1.986,57.0,-288.3,-509.5,27.5
C6,0.260,-0.629,0.017,0.271,-0.666,0.158,127.2,227.1,513.6,32.7
C7,-0.641,0.270,0.592,-0.621,0.247,0.553,195.8,-369.6,-465.8,15.3
C8,-1.860,0.706,-0.064,-1.888,0.640,-0.148,-182.4,-264.9,-172.1,18.5
C9,-2.126,-0.102,-1.494,-2.103,-0.131,-1.443,-182.9,6.2,535.7,11.5
C10,-3.097,0.344,0.939,-3.059,0.382,0.806,81.8,-134.0,-690.7,44.9
C11,-1.778,2.165,-0.357,-1.812,2.141,-0.449,-367.8,-201.7,-526.3,32.9
H12,4.867,0.372,-0.967,4.839,0.355,-0.951,-21.9,-2.0,103.4,1.2
H13,3.615,0.614,0.304,3.600,0.620,0.292,-135.8,173.5,127.5,0.8
H14,4.880,-0.565,0.524,4.917,-0.541,0.580,310.5,-232.3,352.4,12.8
H15,3.150,-2.307,1.292,3.077,-2.345,1.250,67.0,-70.5,64.0,-2.4
H16,1.752,-3.043,0.139,1.822,-2.900,0.108,227.9,227.9,89.3,22.9
H17,0.091,-1.176,-0.821,0.148,-1.229,-0.757,-35.0,-127.9,-229.4,-4.9
H18,-0.325,0.703,1.431,-0.410,0.768,1.484,96.8,168.2,334.0,10.2
H19,-2.168,-1.159,-1.258,-2.175,-1.203,-1.257,-36.1,-22.6,5.1,0.6
H20,-1.382,-0.001,-2.135,-1.286,0.041,-2.146,325.0,90.8,-281.7,19.1
H21,-3.050,0.240,-1.883,-3.029,0.191,-1.918,-82.2,23.1,-43.3,-0.7
H22,-3.918,0.710,0.322,-3.993,0.710,0.349,-47.3,-23.5,64.6,2.6
H23,-3.090,-0.720,1.047,-3.145,-0.680,1.038,-21.5,-32.9,55.2,-0.3
H24,-2.879,0.925,1.679,-2.928,0.925,1.742,49.9,279.7,496.8,14.4
H25,-1.667,2.659,0.484,-1.653,2.714,0.464,51.1,293.6,361.9,4.8
H26,-1.066,2.358,-1.134,-0.994,2.357,-1.136,83.0,23.9,5.2,3.0
H27,-2.801,2.391,-0.945,-2.744,2.478,-0.905,184.9,11.1,163.7,9.0

Sum of the work: 388.3 kJ/mol. Energy above the relaxed shape: 402.4 kJ/mol

## OB(O)/C=C/C=N/C1CC1

atom,x (Å),y (Å),z (Å),x0 (Å),y0 (Å),z0 (Å),Fx (kJ/mol/Å),Fy (kJ/mol/Å),Fz (kJ/mol/Å),work (kJ/mol)
O1,-1.263,2.438,2.942,-1.263,2.438,2.942,-2.4,1.2,1.8,0.0
B2,0.091,2.429,2.757,0.091,2.429,2.757,4.2,-0.6,0.0,0.0
O3,0.970,3.179,3.491,0.970,3.179,3.491,-2.1,-0.4,0.1,0.0
C4,0.678,1.513,1.649,0.678,1.513,1.649,1.7,2.7,3.3,0.0
C5,-0.091,0.735,0.868,-0.091,0.735,0.868,-1.4,-0.1,-3.5,0.0
C6,0.449,-0.124,-0.174,0.449,-0.124,-0.174,-4.3,1.9,1.3,0.0
N7,-0.320,-0.839,-0.901,-0.320,-0.839,-0.901,14.4,-11.9,21.8,0.0
C8,0.288,-1.645,-1.898,0.288,-1.645,-1.898,-131.2,7.2,-55.9,0.0
C9,-0.397,-2.952,-2.198,-0.397,-2.952,-2.198,-68.2,124.0,-32.1,0.0
C10,-0.605,-1.755,-3.179,-0.492,-1.820,-3.173,884.9,-495.6,14.0,66.1
H11,-1.579,3.015,3.637,-1.579,3.015,3.637,0.2,-0.4,-0.8,0.0
H12,0.572,3.730,4.166,0.572,3.730,4.166,0.7,-0.6,-1.1,0.0
H13,1.752,1.495,1.491,1.752,1.495,1.491,-0.5,-0.2,-0.3,0.0
H14,-1.168,0.720,0.987,-1.168,0.720,0.987,0.8,0.0,-0.1,0.0
H15,1.536,-0.126,-0.306,1.536,-0.126,-0.306,1.7,0.2,0.1,0.0
H16,1.371,-1.614,-1.972,1.371,-1.614,-1.972,-4.3,10.2,-24.1,0.0
H17,0.228,-3.794,-2.448,0.228,-3.794,-2.448,-7.5,7.7,-29.8,0.0
H18,-1.269,-3.171,-1.602,-1.269,-3.171,-1.602,10.0,-8.4,18.4,0.0
H19,-1.429,-1.286,-3.226,-1.429,-1.286,-3.226,-554.4,314.2,-20.5,0.0
H20,0.069,-1.883,-4.092,0.069,-1.883,-4.092,-142.3,48.9,107.6,0.0

Sum of the work: 66.1 kJ/mol. Energy above the relaxed shape: 60.6 kJ/mol

## O=CC[C@H](O)[C@H](O)c1ccco1

atom,x (Å),y (Å),z (Å),x0 (Å),y0 (Å),z0 (Å),Fx (kJ/mol/Å),Fy (kJ/mol/Å),Fz (kJ/mol/Å),work (kJ/mol)
O1,-0.128,-1.111,1.936,-0.108,-1.097,1.924,53.6,-7.2,24.2,0.3
C2,-1.193,-0.806,1.461,-1.189,-0.824,1.451,35.1,-60.5,-88.5,1.1
C3,-1.608,-1.204,0.059,-1.632,-1.208,0.063,-50.9,94.6,97.6,0.6
C4,-0.512,-1.380,-0.933,-0.520,-1.380,-0.967,-41.1,-20.7,-202.4,3.6
O5,0.550,-2.190,-0.514,0.535,-2.200,-0.499,-10.1,-25.9,-53.2,-0.2
C6,0.019,-0.056,-1.504,0.053,-0.054,-1.504,118.8,-15.6,-29.4,2.0
O7,1.122,-0.384,-2.366,1.126,-0.358,-2.362,-164.7,217.8,-77.8,2.3
C8,0.493,0.874,-0.437,0.493,0.890,-0.435,-66.5,74.2,30.5,0.6
C9,1.671,1.263,0.075,1.706,1.234,0.057,196.1,-155.8,-162.5,7.2
C10,1.454,2.167,1.106,1.459,2.162,1.122,25.8,108.6,122.1,0.8
C11,0.112,2.316,1.174,0.117,2.312,1.190,52.0,72.1,89.7,0.7
O12,-0.469,1.561,0.257,-0.498,1.544,0.244,-173.4,-92.6,-105.0,4.0
H13,-1.915,-0.301,2.069,-1.941,-0.304,2.066,-75.6,52.6,44.9,0.8
H14,-2.368,-0.501,-0.289,-2.365,-0.479,-0.285,19.2,18.1,-13.6,0.2
H15,-2.158,-2.107,0.185,-2.161,-2.159,0.176,-33.6,-101.7,12.4,2.6
H16,-0.941,-1.891,-1.825,-0.931,-1.895,-1.836,20.4,19.3,51.2,-0.2
H17,0.697,-1.953,0.390,0.711,-1.932,0.415,39.5,14.0,111.8,1.8
H18,-0.735,0.448,-2.129,-0.723,0.435,-2.100,15.5,-26.8,29.2,0.7
H19,1.571,-1.104,-1.999,1.560,-1.124,-1.966,86.7,-171.6,107.3,3.0
H20,2.611,0.898,-0.331,2.655,0.882,-0.306,-17.1,21.3,31.9,-0.1
H21,2.201,2.659,1.720,2.186,2.655,1.743,-26.9,-14.1,-18.0,0.0
H22,-0.532,2.906,1.800,-0.532,2.900,1.811,-2.6,-0.2,-2.2,0.0

Sum of the work: 31.9 kJ/mol. Energy above the relaxed shape: 31.6 kJ/mol